## Enthalpies of isomers, computed (gas phase, 298.15 K, from a machine-learned potential, ±0.015 eV)

### C11H10Cl2

isomer	enthalpy above the lowest of these (eV)
C=C(/C=C/c1ccc(Cl)cc1)CCl	0.000
C=C(/C=C\c1ccc(Cl)cc1)CCl	0.192

### C7H14FNS

isomer	enthalpy above the lowest of these (eV)
CC(C)(C)[C@@]1(F)CNCS1	0.000
CS[C@@H]1C[C@H](F)[C@H]1N(C)C	1.326
F[C@@H]1CCC[C@@H](S)CNC1	0.485